Electron affinities of radicals, computed (isolated molecules, 298.15 K, ±0.02 eV)

{"radical": "[NH]Cc1c[nH]c2cc(N)ccc12", "anion": "[NH-]Cc1c[nH]c2cc(N)ccc12", "electron_affinity_ev": 0.807}
{"radical": "C1C[N]CCC2NCOC2C1", "anion": "C1C[N-]CCC2NCOC2C1", "electron_affinity_ev": 0.984}
{"radical": "C1CNCCC2[N]COC2C1", "anion": "C1CNCCC2[N-]COC2C1", "electron_affinity_ev": 1.090}
{"radical": "[NH]c1ccc2c(CN)c[nH]c2c1", "anion": "[NH-]c1ccc2c(CN)c[nH]c2c1", "electron_affinity_ev": 1.525}
{"radical": "C#CCC1C=C[C](C#N)C=C1", "anion": "C#CCC1C=C[C-](C#N)C=C1", "electron_affinity_ev": 1.889}
{"radical": "O=C(O)[CH]SCS", "anion": "O=C(O)[CH-]SCS", "electron_affinity_ev": 2.138}
{"radical": "NCC1=C[N]c2cc(N)ccc21", "anion": "NCc1c[n-]c2cc(N)ccc12", "electron_affinity_ev": 2.235}
{"radical": "CS(=O)(=O)CC(O)[CH]C#N", "anion": "CS(=O)(=O)CC(O)[CH-]C#N", "electron_affinity_ev": 2.424}
{"radical": "C[CH]C(=O)SCc1ccc([N+](=O)[O-])cc1", "anion": "C[CH-]C(=O)SCc1ccc([N+](=O)[O-])cc1", "electron_affinity_ev": 2.428}
{"radical": "CC(C)(C)CSC(=O)[CH]c1ccc(F)cc1", "anion": "CC(C)(C)CSC(=O)[CH-]c1ccc(F)cc1", "electron_affinity_ev": 2.460}
{"radical": "CS(=O)(=O)[CH]C(O)CC#N", "anion": "CS(=O)(=O)[CH-]C(O)CC#N", "electron_affinity_ev": 2.788}
{"radical": "[CH2]S(=O)(=O)CC(O)CC#N", "anion": "[CH2-]S(=O)(=O)CC(O)CC#N", "electron_affinity_ev": 2.924}
{"radical": "O=Cc1ccncc1COC1=N[N]C=C1", "anion": "O=Cc1ccncc1COc1cc[n-]n1", "electron_affinity_ev": 3.000}
{"radical": "CSc1cccc(C(=O)[CH]C#N)c1", "anion": "CSc1cccc(C(=O)[CH-]C#N)c1", "electron_affinity_ev": 3.100}
{"radical": "O=C(O)CSC[S]", "anion": "O=C(O)CSC[S-]", "electron_affinity_ev": 3.186}
{"radical": "[C]#CCC1C=CC(C#N)C=C1", "anion": "[C-]#CCC1C=CC(C#N)C=C1", "electron_affinity_ev": 3.280}
{"radical": "CS(=O)(=O)CC([O])CC#N", "anion": "CS(=O)(=O)CC([O-])CC#N", "electron_affinity_ev": 3.473}